**Geometry and vibrations, calculated (gas phase, Å, at the energy minimum)**

CC(C)(C)CC[C@@H](Cl)c1ccco1, C11H17ClO:

Vibrational wavenumbers, cm⁻¹: 16, 44, 53, 92, 114, 139, 202, 231, 236, 244, 277, 281, 336, 340, 360, 409, 444, 448, 531, 608, 653, 702, 741, 753, 789, 798, 830, 882, 900, 940, 942, 950, 954, 960, 981, 1029, 1031, 1056, 1087, 1093, 1108, 1168, 1187, 1215, 1237, 1257, 1278, 1291, 1296, 1324, 1348, 1370, 1400, 1402, 1404, 1427, 1431, 1482, 1487, 1493, 1494, 1502, 1515, 1515, 1525, 1545, 1641, 3006, 3021, 3024, 3029, 3052, 3067, 3096, 3098, 3100, 3103, 3104, 3108, 3111, 3125, 3258, 3268, 3291
Zero-point energy: 7.047 eV
Entropy at 298.15 K (vibrations below 60 cm^-1 counted as 60): 495.9 J/(mol K)
Rotational constants (GHz): 0.929, 0.423, 0.335

30
CC(C)(C)CC[C@@H](Cl)c1ccco1
C 2.8806 0.2712 -0.3718
H -2.8880 3.2117 0.7420
C -2.3834 0.4324 -0.7075
C -2.7702 1.1313 -1.8046
C -0.6841 -1.1017 0.3228
C -3.0522 2.4607 -1.3549
H 3.0160 -0.1999 -1.3466
C -2.8143 2.4600 -0.0215
H 0.6638 -0.8300 -1.3264
H 0.9722 -0.2964 2.4484
Cl -3.2691 -1.9288 0.2560
H 1.3380 1.2530 1.6837
C -1.9443 -0.9657 -0.5175
O -2.4023 1.2327 0.3932
H 1.5728 -2.4627 1.2820
H -0.4821 -2.1642 0.4518
H 3.2462 -1.9414 1.1225
H -3.3847 3.2973 -1.9426
H 0.2469 0.6547 -0.4908
C 0.4987 -0.3982 -0.3333
H -2.8465 0.7450 -2.8056
C 1.6800 0.2236 1.8033
H 2.3391 -2.4311 -0.3103
H -0.8889 -0.6836 1.3079
H 2.6422 0.2444 2.3170
C 1.8205 -0.4634 0.4463
H 2.5938 1.3111 -0.5355
H 3.8416 0.2624 0.1446
H -1.8076 -1.4135 -1.4991
C 2.2651 -1.9109 0.6465

CC(C)(C)CC[C@@H](O)Cl, C7H15ClO:

Vibrational wavenumbers, cm⁻¹: 23, 71, 123, 136, 214, 235, 272, 279, 302, 334, 347, 360, 400, 414, 428, 488, 536, 651, 764, 789, 938, 950, 954, 960, 979, 1021, 1056, 1087, 1091, 1124, 1167, 1230, 1271, 1286, 1298, 1317, 1329, 1354, 1401, 1402, 1404, 1431, 1448, 1480, 1487, 1492, 1493, 1499, 1515, 1516, 1525, 3010, 3023, 3025, 3030, 3052, 3068, 3071, 3098, 3100, 3100, 3104, 3106, 3111, 3114, 3828
Zero-point energy: 5.797 eV
Entropy at 298.15 K (vibrations below 60 cm^-1 counted as 60): 434.4 J/(mol K)
Rotational constants (GHz): 2.354, 0.631, 0.568

24
CC(C)(C)CC[C@@H](O)Cl
H -2.9034 -0.2796 -0.5616
H -0.3976 0.7828 -2.0732
O 2.3756 2.6988 1.1928
Cl 1.7391 0.9113 3.0216
C -1.0195 -2.1936 -0.4367
C 2.0463 1.3563 1.2864
H 0.3747 -0.7835 -2.3431
C -2.0259 0.0350 0.0049
H 0.2336 -0.7305 1.3840
H -0.1487 -2.7439 -0.7965
H 2.8752 0.7090 1.0003
C 0.4345 -0.3649 0.3746
H -1.8763 -2.4781 -1.0488
H 3.1550 2.8633 1.7295
H -1.9382 1.1165 -0.0970
C -0.7806 -0.6865 -0.5075
H 0.0087 1.7093 0.8645
H -2.2033 -0.1944 1.0568
H 1.2909 -0.9361 0.0001
C 0.8163 1.1058 0.4506
H -1.3625 -0.5949 -2.5887
H -1.2172 -2.5069 0.5894
H 1.0461 1.4989 -0.5414
C -0.5228 -0.2940 -1.9608

CC(C)[C@@H](Cl)CCF, C6H12ClF:

Vibrational wavenumbers, cm⁻¹: 58, 75, 124, 195, 216, 231, 235, 268, 333, 390, 461, 492, 549, 666, 836, 868, 918, 935, 978, 1000, 1060, 1084, 1109, 1125, 1166, 1220, 1232, 1272, 1297, 1326, 1368, 1371, 1410, 1412, 1424, 1430, 1466, 1495, 1501, 1513, 1520, 1522, 3010, 3039, 3042, 3043, 3071, 3093, 3106, 3114, 3118, 3121, 3125, 3129
Zero-point energy: 4.721 eV
Entropy at 298.15 K (vibrations below 60 cm^-1 counted as 60): 406.5 J/(mol K)
Rotational constants (GHz): 2.322, 1.001, 0.901

20
CC(C)[C@@H](Cl)CCF
C -0.4045 -0.4061 -0.1324
C 0.8881 0.2247 -2.2015
H -1.2705 -0.5148 -0.7828
H 1.4712 1.0150 -2.6727
C 1.8411 0.7858 0.0513
H -0.0211 0.0777 -2.7846
H -1.8113 -1.9094 1.7307
H 1.4682 -0.6961 -2.2416
H 2.4023 -0.1466 0.1084
H 2.4748 1.5318 -0.4267
H -0.0468 -0.1326 1.9735
H 1.6369 1.1245 1.0661
C 0.5662 0.5915 -0.7590
H 0.0128 1.5373 -0.7649
F -3.1248 -0.6360 0.9027
H -1.1603 1.0288 1.2487
H -2.3397 -0.5474 2.7480
C -2.0366 -0.8448 1.7455
Cl 0.3212 -2.0594 -0.0718
C -0.8671 -0.0238 1.2631

CC(C)[C@@H](Cl)CCOC(F)(F)F, C7H12ClF3O:

Vibrational wavenumbers, cm⁻¹: 18, 31, 56, 81, 120, 178, 210, 217, 226, 234, 256, 324, 378, 438, 440, 462, 478, 545, 604, 626, 666, 695, 838, 844, 908, 934, 962, 981, 1007, 1064, 1089, 1110, 1132, 1167, 1193, 1219, 1232, 1268, 1286, 1297, 1314, 1332, 1370, 1372, 1411, 1415, 1427, 1444, 1470, 1495, 1502, 1514, 1520, 1527, 3009, 3039, 3043, 3047, 3072, 3096, 3111, 3115, 3119, 3122, 3125, 3132
Zero-point energy: 5.205 eV
Entropy at 298.15 K (vibrations below 60 cm^-1 counted as 60): 481.5 J/(mol K)
Rotational constants (GHz): 1.584, 0.341, 0.334

24
CC(C)[C@@H](Cl)CCOC(F)(F)F
H -1.0784 -1.3700 1.7708
O -0.7095 0.5910 2.3305
C -0.1781 0.0046 -0.4768
C 1.5178 -0.7694 -2.2198
H -0.8028 0.3351 -3.2185
C -0.2282 -0.7156 1.9550
H 1.3901 1.1377 -1.2598
C -0.1183 1.0518 -2.7667
H -0.7062 1.8833 -2.3778
F -1.8422 1.8695 3.6456
Cl -1.4225 -1.2109 -0.9587
F -0.8518 0.1604 4.5087
C -1.4831 0.6182 3.4194
H 1.4151 0.1637 0.9250
H 0.3755 -1.1163 2.7676
F -2.5908 -0.1188 3.2851
C 0.6995 0.3897 -1.6656
H 2.1791 -1.2055 -1.4725
H -0.7542 0.8742 -0.1664
C 0.6032 -0.5348 0.7091
H 1.0487 -1.4968 0.4565
H 0.5378 1.4342 -3.5476
H 0.8625 -1.5539 -2.5973
H 2.1368 -0.4216 -3.0457

CC(C)[C@@H](Cl)CCP(C)C, C8H18ClP:

Vibrational wavenumbers, cm⁻¹: 27, 50, 71, 95, 126, 185, 194, 198, 214, 218, 234, 245, 271, 286, 302, 350, 414, 499, 533, 664, 685, 727, 743, 760, 824, 845, 876, 899, 933, 964, 974, 983, 988, 1046, 1080, 1110, 1146, 1171, 1217, 1228, 1276, 1309, 1315, 1326, 1333, 1364, 1370, 1397, 1409, 1425, 1461, 1468, 1471, 1477, 1481, 1486, 1495, 1501, 1512, 1520, 3006, 3017, 3022, 3025, 3026, 3036, 3043, 3065, 3071, 3092, 3111, 3111, 3112, 3118, 3122, 3124, 3125, 3125
Zero-point energy: 6.703 eV
Entropy at 298.15 K (vibrations below 60 cm^-1 counted as 60): 493.4 J/(mol K)
Rotational constants (GHz): 1.822, 0.398, 0.381

28
CC(C)[C@@H](Cl)CCP(C)C
H -0.6564 -0.2906 -3.0536
H 2.4506 -2.5270 -2.3169
H -1.7919 1.9321 3.8989
C 0.1250 0.3695 -0.0965
H 0.9429 -1.5903 -0.5015
H 0.7475 0.1581 1.9463
H -3.0547 2.1183 1.7512
H -0.0030 -1.9268 -2.8306
P 1.6795 -0.1921 -2.3646
C 0.2169 -0.9243 -3.2026
C -2.4616 1.3241 1.2995
C -1.0966 1.2505 1.9721
H 0.4202 1.4143 -0.2352
H -0.7877 0.2154 -0.6741
H -0.5675 2.1909 1.7796
H 3.7717 -1.3764 -2.0308
H -3.0009 0.3858 1.4269
H 2.1371 -0.3891 -0.0136
C 2.8721 -1.5658 -2.6156
C -0.1837 0.1784 1.3791
H 3.1590 -1.6148 -3.6653
C -1.2402 1.0914 3.4799
H -0.2662 1.0469 3.9679
H 0.4072 -0.9766 -4.2742
H -1.7807 0.1767 3.7200
H -2.3836 1.5319 0.2335
C 1.2324 -0.5421 -0.6094
Cl -0.8874 -1.4682 1.6296

CC(C)[C@@H](Cl)CCc1ccc(F)cc1, C12H16ClF:

Vibrational wavenumbers, cm⁻¹: 29, 36, 41, 75, 131, 148, 198, 216, 232, 248, 302, 315, 335, 390, 422, 426, 430, 464, 485, 532, 567, 645, 661, 722, 742, 828, 833, 841, 846, 884, 933, 956, 966, 978, 981, 1000, 1015, 1035, 1099, 1110, 1117, 1154, 1176, 1178, 1222, 1231, 1242, 1263, 1290, 1318, 1320, 1337, 1364, 1368, 1377, 1406, 1410, 1426, 1449, 1476, 1495, 1496, 1501, 1513, 1520, 1553, 1643, 1659, 3006, 3024, 3037, 3042, 3049, 3078, 3094, 3103, 3112, 3117, 3121, 3123, 3172, 3182, 3214, 3214
Zero-point energy: 6.899 eV
Entropy at 298.15 K (vibrations below 60 cm^-1 counted as 60): 498.8 J/(mol K)
Rotational constants (GHz): 1.089, 0.287, 0.283

30
CC(C)[C@@H](Cl)CCc1ccc(F)cc1
C 1.8090 3.3793 1.0425
C 0.5776 -1.3842 -0.0595
H 3.1982 3.1110 -0.5578
H 0.4090 3.4334 2.6534
C 1.4161 -0.8797 1.1179
C -2.9329 -0.4200 -1.4415
C 0.9623 2.8056 1.9710
C 0.8499 1.4182 1.9979
H -2.8206 0.6510 -1.2708
Cl -1.7478 -1.3713 1.3416
H -0.7918 -3.1347 -1.7266
H -0.7831 0.2729 0.0083
C 2.5444 2.6216 0.1486
H 0.1852 0.9526 2.7138
H 0.5273 -2.4727 -0.0285
C -0.8263 -0.8095 -0.1099
H -3.6056 -0.8155 -0.6818
C -1.5874 -1.1317 -1.3941
C 2.4194 1.2385 0.1956
H -0.9578 -0.7147 -2.1887
H 0.9527 -1.1988 2.0511
H 1.0704 -1.1058 -0.9966
C 1.5741 0.6168 1.1166
C -1.7507 -2.6250 -1.6469
H -2.3196 -3.0894 -0.8417
F 1.9267 4.7183 1.0068
H 2.9939 0.6336 -0.4946
H -3.3997 -0.5618 -2.4156
H -2.2913 -2.7858 -2.5790
H 2.3985 -1.3522 1.0682